Reaction enthalpies from bond strengths, computed (isolated molecules, 298.15 K, bond dissociation enthalpies in kJ/mol, ±2 kJ/mol):

C#CCSCS + methane (C) -> CCSCS + acetylene (C#C); broken C-C in C#CCSCS 492.5, C-H in methane (C) 438.0; formed C-C in CCSCS 348.5, C-H in acetylene (C#C) 557.2; ΔH 930.5 - 905.7 = 24.8 kJ/mol

C=C(C)CSCC(C)C + hydrogen chloride (Cl) -> C=C(C)CSCCl + propane (CCC); broken C-C in C=C(C)CSCC(C)C 339.6, Cl-H in hydrogen chloride (Cl) 431.1; formed C-Cl in C=C(C)CSCCl 322.5, C-H in propane (CCC) 411.8; ΔH 770.7 - 734.3 = 36.4 kJ/mol